Geometry (calculated, gas phase, Å, at the energy minimum)

29
C10H16O3
H -0.4141 -2.3040 3.6105
H 0.1387 2.2750 0.0914
H 2.4686 0.8394 -1.5892
C -0.4032 -0.1220 1.1769
C 2.0810 1.8351 -1.7764
O 0.1793 1.1387 -3.0825
H -1.2398 1.7745 -0.8727
H -2.9405 -3.3357 2.4969
H 0.3849 0.3079 1.8055
C -1.1310 -2.0151 2.8450
H 0.3263 -2.1363 1.2313
C -0.1713 1.6043 -0.7129
H 2.5622 3.6544 -2.9056
H -1.3726 -4.0541 2.0890
H 0.2694 0.2239 -2.7896
C -1.9375 -3.1248 2.1347
C 2.9798 2.8418 -2.3247
H -1.3115 0.4403 1.4149
C -0.0198 0.1724 -0.2526
C -0.5897 -1.5925 1.4614
H -1.6242 -2.8617 -0.1035
H 0.3687 2.9686 -2.2610
C 0.5914 1.9355 -1.9913
O 2.6292 2.8543 -0.9337
H 4.0108 2.5869 -2.5287
O 0.3849 -0.7013 -0.9975
H -1.7946 -1.2491 3.2490
H -2.6320 -1.6349 0.6916
C -1.7933 -2.3212 0.8237

Structure: O=C(CC1CCC1)C[C@H](O)[C@H]1CO1

47
C16H24BrN5O
C -2.5477 -0.3739 1.5207
C 3.2023 -1.6681 -0.2617
C -3.4399 1.5499 3.0475
N 0.7397 -0.7326 -2.8568
O 1.5068 1.8091 0.0379
N 2.2877 -2.5413 -4.2293
H -2.6724 0.9875 -0.8889
H 3.5462 -1.2105 0.6646
H -1.9961 2.4631 0.4089
C 1.1630 -1.9949 -4.6997
H -3.0445 -1.2660 1.1368
H 0.3259 -1.0777 -0.0583
H -2.0757 -0.6617 2.4635
H -1.1684 0.2646 -1.4828
C 4.3677 -1.9905 -1.1874
H -4.5857 0.2301 1.8374
C -3.6103 0.7156 1.7730
H 2.6697 -2.5864 0.0042
C -1.9965 0.1314 -0.7883
H 2.7467 0.2560 -1.0814
H 5.1231 -2.5767 -0.6663
C -2.0413 2.0537 3.3893
H 4.8463 -1.0579 -1.4963
C 2.2407 -0.7043 -0.9486
H -1.3837 1.2012 3.5804
N -1.4835 -0.0710 0.5623
H -0.3808 3.2636 2.8297
C 1.8545 -1.2150 -2.3220
C 0.7720 0.8537 0.2175
H -3.6739 1.3680 0.9036
Br -2.3119 4.6483 2.2245
H 3.6355 -3.7828 -2.1390
H -3.7648 0.9455 3.8981
H -4.1209 2.4012 3.0009
N 0.3762 -1.1271 -4.0761
H -2.0982 2.5938 4.3352
C 3.8817 -2.7533 -2.4136
H 4.6440 -2.8161 -3.1892
H -2.5451 -0.7618 -1.0868
C 2.6474 -2.1493 -3.0156
H -0.2532 0.6968 2.0109
N 1.0828 -0.4145 -0.1438
C -0.5505 0.9654 0.9925
H 0.8457 -2.2871 -5.6905
H -0.3531 3.0562 0.5004
C -1.0798 2.4119 0.9902
C -1.3280 2.9538 2.3925

Structure: CN1CCCC[C@H](Br)C[C@@H]1C(=O)N[C@H]1CCCc2ncnnc21

15
C5H8OS
C -0.2258 2.1651 -0.3319
C 0.4566 0.9045 -0.7587
C 0.4875 -1.9446 0.9849
H 1.4862 -1.6441 0.6678
C -0.4307 -0.3159 -0.7824
O -1.2921 -0.4177 1.4401
H -1.4428 -0.0410 -1.0769
C -0.4993 -0.8657 0.6446
H -0.7889 1.9807 0.5852
H 0.4656 -2.1496 2.0502
H 0.4839 2.9726 -0.1881
H -0.9536 2.4505 -1.0947
H 0.2327 -2.8476 0.4285
H -0.0181 -1.0619 -1.4561
S 2.0388 0.8147 -1.1125

Structure: CC(=O)CC(C)=S

23
C8H12O2S
C -0.7891 -2.1113 0.1060
H -1.1186 -2.3835 1.1057
O 2.6312 -1.2616 0.8601
C 0.7352 0.0307 -0.0868
C -1.8075 -2.1828 -1.0528
H 1.1404 1.3520 2.2320
C -0.6205 -0.6112 -0.2106
C 0.9635 1.4236 -0.5846
S 0.3018 2.7449 0.4949
C 1.7407 -0.6527 0.4175
C 1.3132 2.3832 1.9292
O -1.0876 2.3688 0.8526
H 2.0172 1.6600 -0.7401
H 0.1152 -2.6706 -0.1403
H -2.8192 -1.9956 -0.6985
H 0.4385 1.5709 -1.5302
H 0.9913 3.0665 2.7105
H -1.3460 -0.0209 0.3479
H -0.3586 -1.1384 -2.3165
H 2.3616 2.5562 1.6898
H -1.8264 -0.1560 -2.0801
H -1.8047 -3.0734 -1.6755
C -1.1715 -0.8988 -1.6304

Structure: C[S@](=O)CC(=C=O)C1CCC1